Computed electron affinities of radicals (gas phase, 298.15 K, from a machine-learned potential, ±0.5 kcal/mol)

| radical | anion | electron affinity (kcal/mol) |
| --- | --- | --- |
| C=CCC([NH])CC(C)C | C=CCC([NH-])CC(C)C | 23.5 |
| C=CCC([NH])CC(C)=O | C=CCC([NH-])CC(C)=O | 31.0 |
| C=CCC([NH])CC(F)(F)F | C=CCC([NH-])CC(F)(F)F | 31.9 |
| C=CCC(N)[CH]C(C)=O | C=CCC(N)[CH-]C(C)=O | 46.2 |
| [CH2]C(=O)CC(N)CC=C | C=CCC(N)CC([CH2-])=O | 48.0 |